# Reaction enthalpies from bond strengths, computed (isolated molecules, 298.15 K, bond dissociation enthalpies in kJ/mol, machine-learned potential, ±2 kJ/mol)

COCC#CCS(C)(=O)=O + N -> COCN + C#CCS(C)(=O)=O
Broken: C-C in COCC#CCS(C)(=O)=O 508, N-H in N 449
Formed: C-N in COCN 368, C-H in C#CCS(C)(=O)=O 561
ΔH = 957 - 929 = 28 kJ/mol

CS(=O)(=O)COC(=O)NCCl + C -> CCl + CNC(=O)OCS(C)(=O)=O
Broken: Cl-C in CS(=O)(=O)COC(=O)NCCl 330, C-H in C 438
Formed: Cl-C in CCl 350, C-H in CNC(=O)OCS(C)(=O)=O 396
ΔH = 768 - 746 = 22 kJ/mol